Electron affinities of radicals (calculated, gas phase, 298.15 K, from a machine-learned potential, ±1.8 kJ/mol):

radical: anion, electron affinity (kJ/mol)
[CH2]S(=O)(=O)CN=[N+]=[N-]: [CH2-]S(=O)(=O)CN=[N+]=[N-], 251.9
CS(=O)(=O)[CH]N=[N+]=[N-]: CS(=O)(=O)[CH-]N=[N+]=[N-], 206.4
[CH2]S(=O)CN=[N+]=[N-]: [CH2-]S(=O)CN=[N+]=[N-], 212.5
CS(=O)[CH]N=[N+]=[N-]: CS(=O)[CH-]N=[N+]=[N-], 173.6
[N-]=[N+]=NCB([O])O: [N-]=[N+]=NCB([O-])O, 335.7